**Isomers (computed, gas phase, 298.15 K)**

C4H8O3S (±0.18 kcal/mol):

isomer,relative enthalpy (kcal/mol)
CC(=O)[C@H](O)[S@](C)=O,0.1
CC(=O)[C@H](O)[S@@](C)=O,0.0

C13H19N3OS3 (±0.3 kcal/mol):

isomer,relative enthalpy (kcal/mol)
O=C(N[C@H]1CCS[C@@H]([C@H](S)c2nncs2)C1)C1CCC1,1.4
O=C(N[C@H]1CCS[C@H]([C@H](S)c2nncs2)C1)C1CCC1,0.0
O=C(N[C@H]1CCS[C@H]([C@@H](S)c2nncs2)C1)C1CCC1,3.3

C18H28N2SSi (±0.3 kcal/mol):

isomer,relative enthalpy (kcal/mol)
C=C[C@H]1C[C@H](CN([C@@H]2CNSC2)[Si](C)(C)C)c2ccccc21,0.7
C=C[C@H]1C[C@@H](CN([C@@H]2CNSC2)[Si](C)(C)C)c2ccccc21,2.2
C=C[C@H]1C[C@@H](CN([C@H]2CNSC2)[Si](C)(C)C)c2ccccc21,1.2
C=C[C@H]1C[C@H](CN([C@H]2CNSC2)[Si](C)(C)C)c2ccccc21,0.0

C11H20O (±0.5 kcal/mol):

isomer,relative enthalpy (kcal/mol)
O[C@H]1CC[C@@H]2CCCCC[C@H]2C1,0.0
OCC[C@H]1CCCC[C@@H]2CC[C@H]12,24.4